## Geometry and vibrations (computed, isolated molecules, Å, at the energy minimum)

### Oc1ccc2c(c1)CCC[C@@H](O)C2, C11H14O2

27
C11H14O2
H 2.244 -0.482 0.644
H 1.480 0.450 2.825
H 2.334 2.045 1.173
C -1.550 -1.287 -0.807
H -2.432 -1.530 -2.756
O -0.451 -0.440 -4.199
C -0.502 -0.590 -2.844
H 2.544 0.626 -0.680
C -0.488 -0.981 1.445
C 0.586 -0.127 -2.110
H -1.364 -1.567 1.721
O -1.576 1.188 1.656
H -1.517 1.146 0.697
C -0.553 0.358 2.189
H -2.391 -1.740 -0.298
H 0.625 1.984 2.873
H -1.254 -0.800 -4.581
C 1.789 0.307 0.038
H -0.868 0.150 3.213
C 1.424 1.486 0.947
C -1.580 -1.171 -2.193
H 0.769 2.172 0.403
C 0.783 1.088 2.271
H 1.412 0.329 -2.639
C 0.614 -0.243 -0.725
C -0.467 -0.840 -0.055
H 0.391 -1.530 1.791

Harmonic vibrations (cm^-1): 72, 96, 156, 204, 232, 285, 306, 313, 343, 358, 368, 418, 434, 464, 481, 521, 559, 631, 673, 720, 732, 783, 811, 839, 851, 887, 894, 919, 954, 975, 984, 1017, 1053, 1104, 1113, 1127, 1175, 1186, 1198, 1215, 1236, 1244, 1254, 1289, 1313, 1329, 1346, 1361, 1372, 1380, 1397, 1411, 1432, 1476, 1479, 1496, 1498, 1500, 1542, 1638, 1669, 3018, 3019, 3031, 3033, 3058, 3076, 3080, 3085, 3090, 3168, 3185, 3189, 3790, 3843
Zero-point energy: 145.5 kcal/mol
Entropy at 298.15 K (vibrations below 60 cm^-1 counted as 60): 428.3 J/(mol K)
Rotational constants (GHz): 1.561, 0.567, 0.474

### O=C1NC(=O)[C@@H]([N+](=O)[O-])[C@@H]1F, C4H3FN2O4

14
C4H3FN2O4
H 0.022 -1.646 -0.504
F -2.238 -0.610 -0.374
N 0.600 1.190 -1.057
O 2.401 -0.028 -0.282
O 0.783 -2.373 1.632
C 0.102 -0.759 0.120
H 1.114 1.890 -1.569
C -1.148 0.095 0.043
O 0.376 -0.371 2.380
C -0.785 1.192 -0.962
H -1.358 0.558 1.008
C 1.224 0.148 -0.400
N 0.443 -1.214 1.499
O -1.536 1.925 -1.534

Harmonic vibrations (cm^-1): 42, 51, 134, 155, 202, 271, 328, 422, 433, 538, 574, 625, 644, 663, 704, 745, 799, 916, 957, 996, 1113, 1138, 1190, 1246, 1258, 1333, 1346, 1378, 1394, 1407, 1632, 1835, 1878, 3094, 3134, 3614
Zero-point energy: 54.6 kcal/mol
Entropy at 298.15 K (vibrations below 60 cm^-1 counted as 60): 401.2 J/(mol K)
Rotational constants (GHz): 1.750, 0.971, 0.722

### CP(C)C1C=CNC=C1, C7H12NP

21
C7H12NP
H -0.421 -0.087 2.179
C -0.743 -0.170 1.151
H -2.589 -0.470 -2.191
C 2.143 1.170 1.184
H 1.376 -1.247 -0.216
C 1.578 -0.504 -0.989
C -1.447 0.839 -0.974
P 1.225 1.199 -0.410
H -0.744 1.928 0.727
H -2.388 -2.257 -0.712
H 2.625 -0.566 -1.285
H 0.963 -0.723 -1.861
N -1.752 -1.496 -0.561
H 1.936 0.271 1.765
H -1.412 -2.169 1.398
C -1.292 -1.320 0.742
C -0.533 0.984 0.214
C -1.971 -0.344 -1.315
H 3.211 1.215 0.977
H 1.880 2.048 1.774
H -1.644 1.700 -1.595

Harmonic vibrations (cm^-1): 67, 91, 160, 191, 205, 227, 250, 296, 334, 448, 478, 490, 604, 628, 678, 703, 728, 741, 763, 828, 880, 905, 915, 935, 942, 966, 980, 1015, 1037, 1128, 1213, 1219, 1235, 1308, 1322, 1329, 1390, 1446, 1463, 1469, 1477, 1481, 1499, 1672, 1725, 3010, 3026, 3028, 3114, 3115, 3120, 3127, 3195, 3198, 3215, 3218, 3656
Zero-point energy: 111.3 kcal/mol
Entropy at 298.15 K (vibrations below 60 cm^-1 counted as 60): 406.2 J/(mol K)
Rotational constants (GHz): 2.487, 1.047, 0.990